Computed tautomers (gas phase, 298.15 K, ±0.6 kcal/mol)

tautomer A                    tautomer B                    ΔH (A to B) (kcal/mol)  ΔG (A to B) (kcal/mol)
CSCC(C)(C)C(N)=O              CSCC(C)(C)C(=N)O              10.5                    11.0
CCCC(=O)Nc1cccc(C(N)=O)c1     CCC=C(O)Nc1cccc(C(N)=O)c1     24.6                    24.4
CCCC(=O)Nc1cccc(C(N)=O)c1     CCCC(O)=Nc1cccc(C(=N)O)c1     23.4                    23.4
CCCC(=O)Nc1cccc(C(N)=O)c1     CCC=C(O)Nc1cccc(C(=N)O)c1     35.9                    35.9
CCCC(=O)Nc1cccc(C(N)=O)c1     CCCC(=O)Nc1cccc(C(=N)O)c1     11.8                    12.1
CC(=O)NC1CCN(N(C)C)C1         CC(O)=NC1CCN(N(C)C)C1         13.9                    14.3
CC(=O)NC1CCN(N(C)C)C1         C=C(O)NC1CCN(N(C)C)C1         24.2                    26.1
CS(=O)(=O)CC(=O)COS(C)(=O)=O  CS(=O)(=O)C=C(O)COS(C)(=O)=O  3.6                     4.1
CS(=O)(=O)CC(=O)COS(C)(=O)=O  CS(=O)(=O)CC(O)=COS(C)(=O)=O  7.7                     7.7